## Acidities, computed (gas phase, 298.15 K, ±0.6 kcal/mol)

### CCCNCS(C)(=O)=O

ion formed	atom	deprotonation enthalpy (kcal/mol)
[CH2-]S(=O)(=O)CNCCC	C	364.5
CCCN[CH-]S(C)(=O)=O	C	369.1

### O=C(C[N+](=O)[O-])c1cccc(Cl)c1

ion formed	atom	deprotonation enthalpy (kcal/mol)
O=C([CH-][N+](=O)[O-])c1cccc(Cl)c1	C	328.0

### CNc1cc(C(=O)OC2CCCC2)nc2nc(N(C)C)ccc12

ion formed	atom	deprotonation enthalpy (kcal/mol)
C[N-]c1cc(C(=O)OC2CCCC2)nc2nc(N(C)C)ccc12	N	344.4